**Conformers of CS(=O)(=O)CSC(=O)CCN (calculated, gas phase, atoms numbered as in the SMILES, hydrogens last, ±0.004 eV)**

conformer	shape	ΔE (eV)
1	C1-S2-C5-S6 -64°; S2-C5-S6-C7 97°; C5-S6-C7-O8 3°; S6-C7-C9-C10 119°; C7-C9-C10-N11 -59°	0.000
2	C1-S2-C5-S6 63°; S2-C5-S6-C7 -100°; C5-S6-C7-O8 2°; S6-C7-C9-C10 -168°; C7-C9-C10-N11 62°	0.037
3	C1-S2-C5-S6 63°; S2-C5-S6-C7 90°; C5-S6-C7-O8 12°; S6-C7-C9-C10 111°; C7-C9-C10-N11 -65°; hydrogen bond N11-H···O4 2.25 Å	0.051
4	C1-S2-C5-S6 -125°; S2-C5-S6-C7 75°; C5-S6-C7-O8 7°; S6-C7-C9-C10 78°; C7-C9-C10-N11 56°; hydrogen bond N11-H···O3 2.26 Å	0.094
5	C1-S2-C5-S6 62°; S2-C5-S6-C7 -101°; C5-S6-C7-O8 5°; S6-C7-C9-C10 -162°; C7-C9-C10-N11 -177°	0.107